Conformers (calculated, gas phase, atoms numbered as in the SMILES, hydrogens last, ±0.1 kcal/mol):

**O=C[C@H]1CCC(=O)[C@H](Cc2ccccc2)C1**

| conformer | shape | energy above the lowest (kcal/mol) |
| --- | --- | --- |
| 1 | O1-C2-C3-C4 6°; C6-C8-C9-C10 174°; C8-C9-C10-C11 106° | 0.00 |
| 2 | O1-C2-C3-C4 -133°; C6-C8-C9-C10 74°; C8-C9-C10-C11 77° | 0.79 |
| 3 | O1-C2-C3-C4 6°; C6-C8-C9-C10 75°; C8-C9-C10-C11 -99° | 0.83 |
| 4 | O1-C2-C3-C4 -130°; C6-C8-C9-C10 -80°; C8-C9-C10-C11 83° | 0.93 |
| 5 | O1-C2-C3-C4 -1°; C6-C8-C9-C10 177°; C8-C9-C10-C11 -69° | 1.77 |

**C=C[C@H](C[C@@H](C=C)c1ccc(Cl)cc1)C(=O)O**

| conformer | shape | energy above the lowest (kcal/mol) |
| --- | --- | --- |
| 1 | C1-C2-C3-C4 -118°; C2-C3-C4-C5 178°; C3-C4-C5-C6 175°; C4-C5-C6-C7 -115°; C4-C5-C8-C9 -65° | 0.00 |
| 2 | C1-C2-C3-C4 -113°; C2-C3-C4-C5 67°; C3-C4-C5-C6 63°; C4-C5-C6-C7 -121°; C4-C5-C8-C9 -59° | 0.26 |
| 3 | C1-C2-C3-C4 -121°; C2-C3-C4-C5 66°; C3-C4-C5-C6 63°; C4-C5-C6-C7 -119°; C4-C5-C8-C9 -60° | 0.53 |
| 4 | C1-C2-C3-C4 2°; C2-C3-C4-C5 177°; C3-C4-C5-C6 175°; C4-C5-C6-C7 3°; C4-C5-C8-C9 -75° | 0.73 |
| 5 | C1-C2-C3-C4 -104°; C2-C3-C4-C5 -47°; C3-C4-C5-C6 175°; C4-C5-C6-C7 130°; C4-C5-C8-C9 127° | 1.33 |

**C=C[C@@H](C[C@@H](C=C)C(=O)O)c1ccc(Cl)cc1**

| conformer | shape | energy above the lowest (kcal/mol) |
| --- | --- | --- |
| 1 | C1-C2-C3-C4 115°; C2-C3-C4-C5 -179°; C3-C4-C5-C6 63°; C4-C5-C6-C7 -114°; C4-C5-C8-O9 -93° | 0.00 |
| 2 | C1-C2-C3-C4 114°; C2-C3-C4-C5 -62°; C3-C4-C5-C6 178°; C4-C5-C6-C7 -123°; C4-C5-C8-O9 -34° | 0.40 |
| 3 | C1-C2-C3-C4 -130°; C2-C3-C4-C5 -173°; C3-C4-C5-C6 159°; C4-C5-C6-C7 -120°; C4-C5-C8-O9 -54° | 0.69 |
| 4 | C1-C2-C3-C4 113°; C2-C3-C4-C5 -63°; C3-C4-C5-C6 172°; C4-C5-C6-C7 106°; C4-C5-C8-O9 -30° | 1.01 |
| 5 | C1-C2-C3-C4 117°; C2-C3-C4-C5 -167°; C3-C4-C5-C6 170°; C4-C5-C6-C7 -120°; C4-C5-C8-O9 123° | 1.64 |

**CNc1c([C@H](O)[C@H]2CC[C@H]3NC[C@@H]3C2)ccc2ccc(CN)cc12**

| conformer | shape | energy above the lowest (kcal/mol) |
| --- | --- | --- |
| 1 | C1-N2-C3-C4 -102°; C3-C4-C5-O6 26°; C4-C5-O6-H30 -38°; C4-C5-C7-C8 67°; C19-C20-C21-N22 160° | 0.00 |
| 2 | C1-N2-C3-C4 85°; C3-C4-C5-O6 -129°; C4-C5-O6-H30 48°; C4-C5-C7-C8 -178°; C19-C20-C21-N22 -159° | 1.01 |
| 3 | C1-N2-C3-C4 -90°; C3-C4-C5-O6 -108°; C4-C5-O6-H30 57°; C4-C5-C7-C8 -173°; C19-C20-C21-N22 -159° | 1.55 |
| 4 | C1-N2-C3-C4 120°; C3-C4-C5-O6 27°; C4-C5-O6-H30 63°; C4-C5-C7-C8 66°; C19-C20-C21-N22 71°; hydrogen bond N2-H···O6 1.97 Å | 1.75 |
| 5 | C1-N2-C3-C4 -103°; C3-C4-C5-O6 28°; C4-C5-O6-H30 -40°; C4-C5-C7-C8 64°; C19-C20-C21-N22 71°; C5 on C7 axial; N11 on C10 equatorial; C12 on C13 equatorial | 2.13 |